Bond dissociation enthalpies, computed (gas phase, 298.15 K, ±2 kJ/mol)

**CCOC(=O)CC(C)C**

bond: radicals formed, bond dissociation enthalpy (kJ/mol)
- C-H: [CH2]COC(=O)CC(C)C + hydrogen atom ([H]), 430.4
- C-H: [CH2]C(C)CC(=O)OCC + hydrogen atom ([H]), 426.6
- C-O: CC[O] + CC(C)C[C]=O, 419.1
- C-H: C[CH]OC(=O)CC(C)C + hydrogen atom ([H]), 409.1
- C-H: CCOC(=O)C[C](C)C + hydrogen atom ([H]), 406.1
- C-H: CCOC(=O)[CH]C(C)C + hydrogen atom ([H]), 395.2
- C-C: CCO[C]=O + [CH2]C(C)C, 392.2
- C-C: methyl radical ([CH3]) + [CH2]OC(=O)CC(C)C, 377.1
- C-O: ethyl radical ([CH2]C) + CC(C)CC([O])=O, 373.6
- C-C: C[CH]CC(=O)OCC + methyl radical ([CH3]), 371.4
- C-C: [CH2]C(=O)OCC + isopropyl radical (C[CH]C), 354.3

**(2-oxopropyl)oxirane (CC(=O)CC1CO1)**

- C-H: CC(=O)CC1[CH]O1 + hydrogen atom ([H]), 434.4
- C-H: CC(=O)C[C]1CO1 + hydrogen atom ([H]), 426.3
- C-H: [CH2]C(=O)CC1CO1 + hydrogen atom ([H]), 400.8
- C-H: CC(=O)[CH]C1CO1 + hydrogen atom ([H]), 379.1
- C-C: [CH2]C(C)=O + [CH]1CO1, 375.8
- C-C: methyl radical ([CH3]) + O=[C]CC1CO1, 355.0
- C-C: acetyl radical (C[C]=O) + [CH2]C1CO1, 337.2

**OB(O)c1ccsn1**

- B-O: hydroxyl radical ([OH]) + O[B]c1ccsn1, 641.0
- O-H: [O]B(O)c1ccsn1 + hydrogen atom ([H]), 501.3
- C-B: O[B]O + [c]1ccsn1, 499.4
- C-H: OB(O)c1c[c]sn1 + hydrogen atom ([H]), 490.3
- C-H: OB(O)c1[c]csn1 + hydrogen atom ([H]), 490.0

**CSc1ccc(N)cc1**

- C-H: CSc1c[c]c(N)cc1 + hydrogen atom ([H]), 473.0
- C-H: CSc1[c]cc(N)cc1 + hydrogen atom ([H]), 473.0
- C-N: CSc1cc[c]cc1 + amino radical ([NH2]), 436.3
- C-H: [CH2]Sc1ccc(N)cc1 + hydrogen atom ([H]), 390.9
- N-H: CSc1ccc([NH])cc1 + hydrogen atom ([H]), 369.9
- C-S: C[S] + Nc1cc[c]cc1, 363.0
- C-S: methyl radical ([CH3]) + Nc1ccc([S])cc1, 264.1